## Reaction enthalpies from bond strengths, calculated (gas phase, 298.15 K, bond dissociation enthalpies in kJ/mol, ±2 kJ/mol)

O=C(O)CC=CCC1CC1 + BrBr (bromine) -> BrCC=CCC1CC1 + O=C(O)Br: ΔH -6.7 kJ/mol
  broken: C-C in O=C(O)CC=CCC1CC1 325.8, Br-Br in BrBr (bromine) 192.5
  formed: C-Br in BrCC=CCC1CC1 237.3, C-Br in O=C(O)Br 287.7